Enthalpies of isomers (computed, gas phase, 298.15 K)

C12H13ClF3N (±0.3 kcal/mol):

{"isomer": "CN(/C=C\\CCl)Cc1ccc(C(F)(F)F)cc1", "delta_h_relative_to_the_lowest_isomer_listed_kcal_per_mol": 3.6}
{"isomer": "CN(/C=C/CCl)Cc1ccc(C(F)(F)F)cc1", "delta_h_relative_to_the_lowest_isomer_listed_kcal_per_mol": 0.0}

C16H28 (±0.7 kcal/mol):

{"isomer": "C1CC[C@@H]2CCCCC[C@]23CCC[C@H]3CC1", "delta_h_relative_to_the_lowest_isomer_listed_kcal_per_mol": 9.2}
{"isomer": "CC(C)[C@@]12CCC[C@@H]1C[C@H]1CCCCC[C@@H]12", "delta_h_relative_to_the_lowest_isomer_listed_kcal_per_mol": 0.0}

C13H16N2O3 (±0.3 kcal/mol):

{"isomer": "C=C(C)C/C(=N/Cc1ccc([N+](=O)[O-])cc1)OC", "delta_h_relative_to_the_lowest_isomer_listed_kcal_per_mol": 3.7}
{"isomer": "C=C(C)C/C(=N\\Cc1ccc([N+](=O)[O-])cc1)OC", "delta_h_relative_to_the_lowest_isomer_listed_kcal_per_mol": 0.0}